Computed conformers (isolated molecules, atoms numbered as in the SMILES, hydrogens last, ±0.4 kJ/mol):

C=C[C@@H](S)OC(=O)CBr:

conformer  shape                                                                                      energy above the lowest (kJ/mol)
1          C1-C2-C3-S4 -117°; C2-C3-S4-H14 43°; C2-C3-O5-C6 160°; C3-O5-C6-O7 -5°; O5-C6-C8-Br9 -77°  0.0
2          C1-C2-C3-S4 116°; C2-C3-S4-H14 -170°; C2-C3-O5-C6 163°; C3-O5-C6-O7 3°; O5-C6-C8-Br9 79°   0.2
3          C1-C2-C3-S4 -119°; C2-C3-S4-H14 48°; C2-C3-O5-C6 101°; C3-O5-C6-O7 2°; O5-C6-C8-Br9 78°    1.6
4          C1-C2-C3-S4 21°; C2-C3-S4-H14 -161°; C2-C3-O5-C6 161°; C3-O5-C6-O7 -3°; O5-C6-C8-Br9 167°  3.6
5          C1-C2-C3-S4 123°; C2-C3-S4-H14 49°; C2-C3-O5-C6 86°; C3-O5-C6-O7 7°; O5-C6-C8-Br9 78°      5.1

CP(C)[C@@H]1SC[C@@H]1N:

conformer  shape                                 energy above the lowest (kJ/mol)
1          C1-P2-C4-S5 -168°; C6-C7-N8-H19 78°   0.0
2          C1-P2-C4-S5 -168°; C6-C7-N8-H19 -65°  1.1
3          C1-P2-C4-S5 -61°; C6-C7-N8-H19 -65°   2.1
4          C1-P2-C4-S5 -60°; C6-C7-N8-H19 -171°  4.9
5          C1-P2-C4-S5 34°; C6-C7-N8-H19 -172°   9.6

CP(C)[C@@H]1SC[C@H]1N:

conformer  shape                                 energy above the lowest (kJ/mol)
1          C1-P2-C4-S5 43°; C6-C7-N8-H19 -176°   0.0
2          C1-P2-C4-S5 -53°; C6-C7-N8-H19 45°    4.3
3          C1-P2-C4-S5 45°; C6-C7-N8-H19 58°     5.1
4          C1-P2-C4-S5 71°; C6-C7-N8-H19 47°     7.2
5          C1-P2-C4-S5 -174°; C6-C7-N8-H19 -68°  8.4

COC[C@@H]1C(=O)N[C@@H]1[N+](=O)[O-]:

conformer  shape                                                   energy above the lowest (kJ/mol)
1          C1-O2-C3-C4 170°; O2-C3-C4-C5 46°; N7-C8-N9-O10 16°     0.0
2          C1-O2-C3-C4 -176°; O2-C3-C4-C5 172°; N7-C8-N9-O10 152°  4.9
3          C1-O2-C3-C4 78°; O2-C3-C4-C5 -90°; N7-C8-N9-O10 -12°    10.7
4          C1-O2-C3-C4 177°; O2-C3-C4-C5 -83°; N7-C8-N9-O10 174°   11.8
5          C1-O2-C3-C4 80°; O2-C3-C4-C5 175°; N7-C8-N9-O10 158°    13.3

O=C(O)C[C@@H](O)c1ccco1:

conformer  shape                                                                                                                      energy above the lowest (kJ/mol)
1          O1-C2-O3-H12 -1°; O1-C2-C4-C5 -10°; C2-C4-C5-O6 63°; C4-C5-O6-H16 -64°; C4-C5-C7-C8 -119°; hydrogen bond O6-H···O1 2.11 Å  0.0
2          O1-C2-O3-H12 1°; O1-C2-C4-C5 24°; C2-C4-C5-O6 -62°; C4-C5-O6-H16 57°; C4-C5-C7-C8 -140°; hydrogen bond O6-H···O1 2.04 Å    1.3
3          O1-C2-O3-H12 175°; O1-C2-C4-C5 -136°; C2-C4-C5-O6 -65°; C4-C5-O6-H16 167°; C4-C5-C7-C8 3°; hydrogen bond O3-H···O6 1.83 Å  8.8
4          O1-C2-O3-H12 -1°; O1-C2-C4-C5 -25°; C2-C4-C5-O6 167°; C4-C5-O6-H16 80°; C4-C5-C7-C8 107°                                   9.8
5          O1-C2-O3-H12 0°; O1-C2-C4-C5 144°; C2-C4-C5-O6 73°; C4-C5-O6-H16 -58°; C4-C5-C7-C8 -117°                                   11.0

CC(=O)N/C=C(/O)CB(O)O:

conformer  shape                                                                                                                        energy above the lowest (kJ/mol)
1          C1-C2-N4-C5 -174°; C2-N4-C5-C6 -163°; C5-C6-O7-H17 1°; C5-C6-C8-B9 -78°; C6-C8-B9-O10 -84°; hydrogen bond N4-H···O11 2.20 Å  0.0
2          C1-C2-N4-C5 3°; C2-N4-C5-C6 -142°; C5-C6-O7-H17 2°; C5-C6-C8-B9 -83°; C6-C8-B9-O10 85°; hydrogen bond N4-H···O10 2.26 Å      11.1
3          C1-C2-N4-C5 174°; C2-N4-C5-C6 161°; C5-C6-O7-H17 165°; C5-C6-C8-B9 83°; C6-C8-B9-O10 94°; hydrogen bond N4-H···O11 2.21 Å    21.8
4          C1-C2-N4-C5 -4°; C2-N4-C5-C6 144°; C5-C6-O7-H17 -166°; C5-C6-C8-B9 90°; C6-C8-B9-O10 85°                                     26.6